# Conformers of CC(=O)OCOC(=O)[C@@H](O)Br (calculated, gas phase, atoms numbered as in the SMILES, hydrogens last, ±0.1 kcal/mol)

conformer  shape                                                                                                                       relative energy (kcal/mol)
1          C1-C2-O4-C5 -179°; C2-O4-C5-O6 83°; O4-C5-O6-C7 82°; C5-O6-C7-O8 -2°; O6-C7-C9-O10 159°; hydrogen bond O10-H···O8 2.17 Å    0.00
2          C1-C2-O4-C5 179°; C2-O4-C5-O6 -81°; O4-C5-O6-C7 -179°; C5-O6-C7-O8 -1°; O6-C7-C9-O10 160°; hydrogen bond O10-H···O8 2.16 Å  0.61
3          C1-C2-O4-C5 179°; C2-O4-C5-O6 -180°; O4-C5-O6-C7 82°; C5-O6-C7-O8 -1°; O6-C7-C9-O10 160°; hydrogen bond O10-H···O8 2.18 Å   1.08
4          C1-C2-O4-C5 -177°; C2-O4-C5-O6 177°; O4-C5-O6-C7 -78°; C5-O6-C7-O8 -6°; O6-C7-C9-O10 159°; hydrogen bond O10-H···O8 2.18 Å  1.09